Bond dissociation enthalpies (computed, gas phase, 298.15 K, from a machine-learned potential, ±2 kJ/mol):

**NC1CC(=O)N(N)C1**

| bond | radicals formed | bond dissociation enthalpy (kJ/mol) |
| --- | --- | --- |
| N-H | [NH]C1CC(=O)N(N)C1 + hydrogen atom ([H]) | 421.0 |
| C-H | NC1[CH]C(=O)N(N)C1 + hydrogen atom ([H]) | 399.2 |
| C-H | NC1[CH]N(N)C(=O)C1 + hydrogen atom ([H]) | 390.8 |
| C-H | N[C]1CC(=O)N(N)C1 + hydrogen atom ([H]) | 382.5 |
| C-N | amino radical ([NH2]) + NN1C[CH]CC1=O | 355.2 |
| N-H | [NH]N1CC(N)CC1=O + hydrogen atom ([H]) | 344.1 |
| N-N | NC1C[N]C(=O)C1 + amino radical ([NH2]) | 316.0 |

**O=C(O)CC(O)C(O)F**

| bond | radicals formed | bond dissociation enthalpy (kJ/mol) |
| --- | --- | --- |
| C-F | O=C(O)CC(O)[CH]O + fluorine atom ([F]) | 489.5 |
| O-H | [O]C(=O)CC(O)C(O)F + hydrogen atom ([H]) | 467.4 |
| C-O | O=[C]CC(O)C(O)F + hydroxyl radical ([OH]) | 463.9 |
| O-H | [O]C(CC(=O)O)C(O)F + hydrogen atom ([H]) | 462.6 |
| O-H | [O]C(F)C(O)CC(=O)O + hydrogen atom ([H]) | 451.6 |
| C-O | O=C(O)CC(O)[CH]F + hydroxyl radical ([OH]) | 447.3 |
| C-H | O=C(O)CC(O)[C](O)F + hydrogen atom ([H]) | 423.0 |
| C-O | O=C(O)C[CH]C(O)F + hydroxyl radical ([OH]) | 404.2 |
| C-H | O=C(O)[CH]C(O)C(O)F + hydrogen atom ([H]) | 401.9 |
| C-H | O=C(O)C[C](O)C(O)F + hydrogen atom ([H]) | 396.2 |
| C-C | O=[C]O + [CH2]C(O)C(O)F | 395.2 |
| C-C | O=C(O)C[CH]O + O[CH]F | 373.2 |
| C-C | [CH2]C(=O)O + O[CH]C(O)F | 356.8 |